# Computed dissociation curves (gas phase, molecules kept rigid in the shapes that they have in contact, zero with the same shapes far apart, ±0.004 eV)

## hydrogen cyanide (C#N) and naphthalene (c1ccc2ccccc2c1), C···C

distance (Å): interaction energy (eV)
3.17: -0.116
3.37: -0.176
3.57: -0.190
3.77: -0.182
3.97: -0.164
4.27: -0.133
4.57: -0.106
5.07: -0.071
5.57: -0.048
6.57: -0.024
7.57: -0.013
9.57: -0.005

## O=CCCCCl and benzene (c1ccccc1), Cl···C

3.35: -0.122
3.55: -0.207
3.75: -0.228
3.95: -0.216
4.15: -0.191
4.45: -0.150
4.75: -0.113
5.25: -0.070
5.75: -0.045
6.75: -0.020
7.75: -0.010
9.75: -0.003

## OC=S and ammonia (N), H···N

1.30: -0.160
1.50: -0.511
1.70: -0.585
1.90: -0.547
2.10: -0.472
2.40: -0.352
2.70: -0.253
3.20: -0.145
3.70: -0.085
4.70: -0.035
5.70: -0.016
7.70: -0.005

## CN(C)/C=C/Cl and c1cnc[nH]1, Cl···H

2.18: -0.171
2.38: -0.268
2.58: -0.291
2.78: -0.278
2.98: -0.252
3.28: -0.205
3.58: -0.163
4.08: -0.109
4.58: -0.074
5.58: -0.037
6.58: -0.020
8.58: -0.007

## OCCCO and ethanol (CCO), O···H

1.48: -0.247
1.68: -0.454
1.88: -0.501
2.08: -0.474
2.28: -0.415
2.58: -0.311
2.88: -0.217
3.38: -0.104
3.88: -0.042
4.88: -0.001
5.88: 0.004
7.88: 0.002

## CN(CCl)N=O and methanethiol (CS), C···S

3.16: -0.100
3.36: -0.178
3.56: -0.196
3.76: -0.186
3.96: -0.165
4.26: -0.131
4.56: -0.101
5.06: -0.066
5.56: -0.044
6.56: -0.022
7.56: -0.012
9.56: -0.005